Bond strengths (computed, gas phase, 298.15 K, ±0.02 eV)

C=CC(C=O)C(F)(F)F

bond: radicals formed, bond dissociation enthalpy (eV)
C-F: C=CC(C=O)[C](F)F + fluorine atom ([F]), 5.496
C-H: [CH]=CC(C=O)C(F)(F)F + hydrogen atom ([H]), 4.842
C-H: C=[C]C(C=O)C(F)(F)F + hydrogen atom ([H]), 4.740
C-C: vinyl radical ([CH]=C) + O=C[CH]C(F)(F)F, 4.121
C-H: C=CC([C]=O)C(F)(F)F + hydrogen atom ([H]), 3.902
C-H: C=C[C](C=O)C(F)(F)F + hydrogen atom ([H]), 3.544
C-C: C=C[CH]C=O + F[C](F)F, 3.292
C-C: C=C[CH]C(F)(F)F + formyl radical ([CH]=O), 2.867

C=CC(C=O)C1CCC1

C-H: [CH]=CC(C=O)C1CCC1 + hydrogen atom ([H]), 4.825
C-H: C=[C]C(C=O)C1CCC1 + hydrogen atom ([H]), 4.704
C-H: C=CC(C=O)C1[CH]CC1 + hydrogen atom ([H]), 4.372
C-H: C=CC(C=O)C1C[CH]C1 + hydrogen atom ([H]), 4.335
C-H: C=CC(C=O)[C]1CCC1 + hydrogen atom ([H]), 4.304
C-C: vinyl radical ([CH]=C) + O=C[CH]C1CCC1, 3.887
C-H: C=CC([C]=O)C1CCC1 + hydrogen atom ([H]), 3.869
C-H: C=C[C](C=O)C1CCC1 + hydrogen atom ([H]), 3.438
C-C: C=C[CH]C=O + [CH]1CCC1, 3.054
C-C: C=C[CH]C1CCC1 + formyl radical ([CH]=O), 2.959